## Computed reaction enthalpies from bond strengths (isolated molecules, 298.15 K, bond dissociation enthalpies in kcal/mol, machine-learned potential, ±0.5 kcal/mol)

C=CSC(Cl)C=C + hydrogen peroxide, OO → water, O + C=CC(Cl)SC=CO
Broken: H-C in C=CSC(Cl)C=C 111.0, O-O in hydrogen peroxide, OO 50.1
Formed: H-O in water, O 118.6, C-O in C=CC(Cl)SC=CO 112.9
ΔH = 161.1 - 231.5 = -70.4 kcal/mol

CCC=CO + methane, C → methanol, CO + 1-butene, C=CCC
Broken: O-C in CCC=CO 109.1, C-H in methane, C 104.7
Formed: O-C in methanol, CO 91.8, C-H in 1-butene, C=CCC 111.4
ΔH = 213.8 - 203.2 = 10.6 kcal/mol

CC(CC#N)C(=O)OO + chlorine, ClCl → CC(Cl)C(=O)OO + N#CCCl
Broken: C-C in CC(CC#N)C(=O)OO 74.5, Cl-Cl in chlorine, ClCl 57.8
Formed: C-Cl in CC(Cl)C(=O)OO 73.3, C-Cl in N#CCCl 71.1
ΔH = 132.3 - 144.4 = -12.1 kcal/mol